# Computed enthalpies of isomers of C10H13NSi (gas phase, 298.15 K, ±0.9 kJ/mol)

{"isomer": "C=C(/C=C/[SiH3])c1ccc(N)cc1", "enthalpy_above_the_lowest_of_these_kj_per_mol": 0}
{"isomer": "C=C(/C=C\\[SiH3])c1ccc(N)cc1", "enthalpy_above_the_lowest_of_these_kj_per_mol": 10}